## Tautomers, calculated (gas phase, 298.15 K, ±1.9 kJ/mol)

| tautomer A | tautomer B | ΔH (A to B) (kJ/mol) | ΔG (A to B) (kJ/mol) |
| --- | --- | --- | --- |
| NC(=O)C1CCC(CF)C1 | N=C(O)C1CCC(CF)C1 | 51.3 | 53.9 |
| NC(=O)C1CCC(CF)C1 | NC(O)=C1CCC(CF)C1 | 93.5 | 93.1 |